# Proton affinities (computed, isolated molecules, 298.15 K, ±0.5 kcal/mol)

## CC#CCN=CC=O

ion formed: atom; proton affinity (kcal/mol)
- CC#CC[NH+]=CC=O: N; 213.5
- CC#CCN=CC=[OH+]: O; 190.3

## C=CC(COC)OC=N

- C=CC(COC)OC=[NH2+]: N; 228.9
- C=CC(COC)[OH+]C=N: O; 195.1